Bonds broken and formed (calculated, isolated molecules, 298.15 K, bond dissociation enthalpies in kJ/mol, ±2 kJ/mol):

C=CCC(C)(C)C(C)C + F -> CC(C)C(C)(C)CF + C=C: ΔH 55.1 kJ/mol
  broken: C-C in C=CCC(C)(C)C(C)C 418.8, F-H in F 570.3
  formed: C-F in CC(C)C(C)(C)CF 471.9, C-H in C=C 462.1

CC(C)(C)NC(N)=O + Br -> NBr + CC(C)(C)NC=O: ΔH 155.4 kJ/mol
  broken: N-C in CC(C)(C)NC(N)=O 398.4, Br-H in Br 364.7
  formed: N-Br in NBr 217.8, C-H in CC(C)(C)NC=O 389.9